Computed bond dissociation enthalpies (gas phase, 298.15 K, some bonds left out, from a machine-learned potential, ±0.5 kcal/mol)

CC(=O)NC1CCN(N)C1:

bond: radicals formed | bond dissociation enthalpy (kcal/mol)
C-C: [CH3] + NN1CCC(N[C]=O)C1 | 88.3
C-N: C[C]=O + [NH]C1CCN(N)C1 | 97.0
C-N: CC([NH])=O + NN1C[CH]CC1 | 95.1
N-N: CC(=O)NC1CC[N]C1 + [NH2] | 61.5
C-H: [CH2]C(=O)NC1CCN(N)C1 + [H] | 98.3
N-H: CC(=O)[N]C1CCN(N)C1 + [H] | 107.7
C-H: CC(=O)N[C]1CCN(N)C1 + [H] | 94.9
C-H: CC(=O)NC1[CH]CN(N)C1 + [H] | 98.6
C-H: CC(=O)NC1C[CH]N(N)C1 + [H] | 92.3
N-H: CC(=O)NC1CCN([NH])C1 + [H] | 81.0
C-H: CC(=O)NC1[CH]N(N)CC1 + [H] | 92.1

CC(=O)NC1CCN(O)C1:

C-C: [CH3] + O=[C]NC1CCN(O)C1 | 88.1
C-N: C[C]=O + [NH]C1CCN(O)C1 | 97.2
C-N: CC([NH])=O + ON1C[CH]CC1 | 95.6
N-O: CC(=O)NC1CC[N]C1 + [OH] | 61.0
C-H: [CH2]C(=O)NC1CCN(O)C1 + [H] | 98.5
N-H: CC(=O)[N]C1CCN(O)C1 + [H] | 107.1
C-H: CC(=O)N[C]1CCN(O)C1 + [H] | 95.0
C-H: CC(=O)NC1[CH]CN(O)C1 + [H] | 98.5
C-H: CC(=O)NC1C[CH]N(O)C1 + [H] | 94.5
O-H: CC(=O)NC1CCN([O])C1 + [H] | 74.4
C-H: CC(=O)NC1[CH]N(O)CC1 + [H] | 93.7

CC(=O)NC1CCN(OC(C)=O)C1:

C-C: [CH3] + CC(=O)ON1CCC(N[C]=O)C1 | 88.8
C-N: C[C]=O + CC(=O)ON1CCC([NH])C1 | 97.7
C-N: CC([NH])=O + CC(=O)ON1C[CH]CC1 | 95.4
N-O: CC(=O)NC1CC[N]C1 + CC([O])=O | 52.3
C-O: CC(=O)NC1CCN([O])C1 + C[C]=O | 65.7
C-C: CC(=O)NC1CCN(O[C]=O)C1 + [CH3] | 92.3
C-H: [CH2]C(=O)NC1CCN(OC(C)=O)C1 + [H] | 98.4
C-H: CC(=O)N[C]1CCN(OC(C)=O)C1 + [H] | 95.8
C-H: CC(=O)NC1[CH]CN(OC(C)=O)C1 + [H] | 99.0
C-H: CC(=O)NC1C[CH]N(OC(C)=O)C1 + [H] | 93.4
C-H: [CH2]C(=O)ON1CCC(NC(C)=O)C1 + [H] | 98.4
C-H: CC(=O)NC1[CH]N(OC(C)=O)CC1 + [H] | 93.8

CC(=O)NC1CCN([N+](=O)[O-])C1:

C-C: [CH3] + O=[C]NC1CCN([N+](=O)[O-])C1 | 89.2
C-N: C[C]=O + [NH]C1CCN([N+](=O)[O-])C1 | 96.9
C-N: CC([NH])=O + O=[N+]([O-])N1C[CH]CC1 | 94.4
C-H: [CH2]C(=O)NC1CCN([N+](=O)[O-])C1 + [H] | 98.5
N-H: CC(=O)[N]C1CCN([N+](=O)[O-])C1 + [H] | 107.2
C-H: CC(=O)N[C]1CCN([N+](=O)[O-])C1 + [H] | 93.8
C-H: CC(=O)NC1[CH]CN([N+](=O)[O-])C1 + [H] | 99.5
C-H: CC(=O)NC1C[CH]N([N+](=O)[O-])C1 + [H] | 92.7
C-H: CC(=O)NC1[CH]N([N+](=O)[O-])CC1 + [H] | 92.2
N-N: CC(=O)NC1CC[N]C1 + O=[N+][O-] | 46.5

CC(=O)NC1CCN(c2ccccc2)C1:

C-C: [CH3] + O=[C]NC1CCN(c2ccccc2)C1 | 88.4
C-N: C[C]=O + [NH]C1CCN(c2ccccc2)C1 | 97.2
C-N: CC([NH])=O + [CH]1CCN(c2ccccc2)C1 | 95.3
C-N: CC(=O)NC1CC[N]C1 + [c]1ccccc1 | 96.5
C-H: [CH2]C(=O)NC1CCN(c2ccccc2)C1 + [H] | 99.2
N-H: CC(=O)[N]C1CCN(c2ccccc2)C1 + [H] | 108.3
C-H: CC(=O)N[C]1CCN(c2ccccc2)C1 + [H] | 94.1
C-H: CC(=O)NC1[CH]CN(c2ccccc2)C1 + [H] | 99.2
C-H: CC(=O)NC1C[CH]N(c2ccccc2)C1 + [H] | 88.9
C-H: CC(=O)NC1CCN(c2[c]cccc2)C1 + [H] | 112.4
C-H: CC(=O)NC1CCN(c2c[c]ccc2)C1 + [H] | 112.2
C-H: CC(=O)NC1CCN(c2cc[c]cc2)C1 + [H] | 113.8
C-H: CC(=O)NC1[CH]N(c2ccccc2)CC1 + [H] | 89.1

CC(=O)NN1CCC(Br)C1:

C-C: [CH3] + O=[C]NN1CCC(Br)C1 | 88.5
C-N: C[C]=O + [NH]N1CCC(Br)C1 | 76.3
N-N: CC([NH])=O + BrC1CC[N]C1 | 68.6
C-Br: CC(=O)NN1C[CH]CC1 + [Br] | 68.9
C-H: [CH2]C(=O)NN1CCC(Br)C1 + [H] | 98.6
N-H: CC(=O)[N]N1CCC(Br)C1 + [H] | 80.8
C-H: CC(=O)NN1[CH]CC(Br)C1 + [H] | 93.8
C-H: CC(=O)NN1C[CH]C(Br)C1 + [H] | 98.0
C-H: CC(=O)NN1CC[C](Br)C1 + [H] | 97.3
C-H: CC(=O)NN1[CH]C(Br)CC1 + [H] | 86.9